Geometry, computed (gas phase, Å, at the energy minimum)

C=CCCC(=S)OCc1ccco1, C10H12O2S

Rotational constants (GHz): 0.993, 0.567, 0.468

25
C=CCCC(=S)OCc1ccco1
C -1.712 1.024 -0.774
C -1.124 2.054 -0.167
C -0.784 2.079 1.290
C 0.733 2.148 1.525
C 1.437 0.980 0.893
S 2.566 1.107 -0.276
O 0.982 -0.153 1.430
C 1.424 -1.415 0.887
C 0.588 -1.827 -0.259
C 0.761 -1.781 -1.605
C -0.435 -2.312 -2.181
C -1.241 -2.633 -1.140
O -0.637 -2.349 0.042
H -1.915 1.035 -1.835
H -1.994 0.137 -0.221
H -0.831 2.920 -0.751
H -1.235 2.950 1.769
H -1.186 1.189 1.775
H 0.934 2.128 2.598
H 1.149 3.062 1.110
H 2.465 -1.333 0.587
H 1.313 -2.112 1.713
H 1.629 -1.398 -2.111
H -0.663 -2.437 -3.224
H -2.224 -3.062 -1.073

CS(=O)(=O)[C@@H]1CC[C@H]2C[C@@H]([N+](=O)[O-])C[C@@H]2C1, C10H17NO4S

Rotational constants (GHz): 1.304, 0.212, 0.200

33
CS(=O)(=O)[C@@H]1CC[C@H]2C[C@@H]([N+](=O)[O-])C[C@@H]2C1
C -1.404 -2.599 2.907
S -2.181 -2.188 1.373
O -3.541 -1.834 1.662
O -1.899 -3.242 0.440
C -1.341 -0.710 0.815
C -2.082 -0.217 -0.434
C -1.413 1.024 -1.029
C 0.049 0.727 -1.297
C 0.931 1.865 -1.805
C 2.365 1.420 -1.438
N 3.091 2.555 -0.779
O 2.682 2.923 0.313
O 4.037 3.045 -1.374
C 2.217 0.237 -0.461
C 0.761 0.298 -0.019
C 0.148 -0.963 0.560
H -1.967 -3.449 3.288
H -0.370 -2.882 2.736
H -1.487 -1.759 3.592
H -1.469 0.014 1.625
H -2.080 -1.020 -1.176
H -3.120 -0.015 -0.178
H -1.489 1.864 -0.332
H -1.936 1.314 -1.942
H 0.109 -0.110 -2.005
H 0.828 2.060 -2.869
H 0.690 2.780 -1.262
H 2.973 1.183 -2.304
H 2.933 0.292 0.357
H 2.399 -0.688 -1.012
H 0.659 1.113 0.706
H 0.654 -1.248 1.484
H 0.252 -1.792 -0.145

C=CC(=O)CC, C5H8O

Rotational constants (GHz): 6.639, 2.501, 1.858

14
C=CC(=O)CC
C -1.596 -0.677 -1.603
C -0.478 0.041 -1.732
C 0.429 0.393 -0.612
O 1.420 1.062 -0.836
C 0.098 -0.089 0.784
C 1.131 0.342 1.808
H -2.216 -0.901 -2.459
H -1.922 -1.059 -0.646
H -0.162 0.419 -2.695
H 0.006 -1.177 0.753
H -0.894 0.288 1.045
H 0.866 -0.029 2.796
H 1.203 1.426 1.851
H 2.116 -0.038 1.547